Conformers of CC(=O)/C=C(\O)P(C)C, computed (isolated molecules, atoms numbered as in the SMILES, hydrogens last, ±0.4 kJ/mol)

{"conformer": "1", "shape": "C1-C2-C4-C5 -180°; C4-C5-O6-H14 0°; C4-C5-P7-C8 128°; hydrogen bond O6-H···O3 1.63 Å", "relative_energy_kj_per_mol": 0.0}
{"conformer": "2", "shape": "C1-C2-C4-C5 -180°; C4-C5-O6-H14 0°; C4-C5-P7-C8 131°; hydrogen bond O6-H···O3 1.66 Å", "relative_energy_kj_per_mol": 0.3}